Vibrations of COc1ccc([C@@H](CC=O)C(=O)O)cc1, C11H12O4 (computed, isolated molecules, harmonic):

Frequencies (harmonic, cm-1): 34, 39, 49, 79, 98, 125, 140, 167, 188, 236, 258, 273, 348, 381, 410, 424, 476, 525, 555, 599, 627, 656, 680, 698, 726, 750, 809, 826, 848, 865, 926, 950, 976, 984, 1030, 1042, 1083, 1104, 1131, 1166, 1183, 1200, 1211, 1216, 1228, 1272, 1288, 1310, 1339, 1356, 1379, 1416, 1419, 1455, 1459, 1480, 1507, 1518, 1554, 1630, 1664, 1778, 1806, 2938, 3022, 3035, 3081, 3091, 3094, 3159, 3169, 3193, 3206, 3222, 3770
Zero-point energy: 561.8 kJ/mol
Entropy at 298.15 K (vibrations below 60 cm^-1 counted as 60): 506.5 J/(mol K)
Rotational constants (GHz): 0.948, 0.360, 0.301